Geometry, computed (gas phase, Å, at the energy minimum):

38
C15H18F2N2O
C -1.0979 -2.6715 1.2034
H 0.8777 3.1836 -3.2750
C -1.3991 -1.6466 -1.0481
H 1.1622 -1.4087 4.2700
C -0.2558 0.3467 -1.7687
H 1.7695 4.6457 -1.1158
C 1.4493 2.5283 -1.2948
H 2.0721 -0.1067 3.8867
H 1.8406 1.6561 0.5781
F 2.2763 -0.1047 1.5736
C -2.9680 -2.7636 -2.4158
C 0.2457 -0.6376 0.4120
H 3.1329 3.7658 -1.7903
H -2.1626 -2.8695 1.1155
O -2.2751 -2.6775 -1.1868
H -2.2751 -2.8899 -3.2495
H -0.7765 1.1628 1.8705
C 0.4630 0.4117 -0.5476
H -0.5760 -3.6069 1.0025
C -0.0757 1.3555 -2.7464
H -3.5808 -1.8764 -2.5854
F 1.4200 -2.0317 1.9129
H -0.8778 -2.3587 2.2166
C 0.7554 2.4170 -2.5208
H 2.7929 3.6662 -0.0625
N 0.3580 -0.2901 2.8529
H -3.6063 -3.6372 -2.3377
C 2.3353 3.7158 -1.0484
C 1.3018 1.5446 -0.3465
C -0.1667 1.0648 2.7645
C 1.0525 -0.7368 1.6973
N 1.1193 -0.4233 4.0499
C -0.7097 -1.6163 0.2010
C -1.1664 -0.7067 -2.0123
H -0.7795 1.2340 3.6436
H -0.6240 1.2748 -3.6761
H -1.6793 -0.7303 -2.9619
H 0.6282 1.8175 2.7395

Structure: COc1cc2ccc(C)cc2c(C(F)(F)N(C)N)c1C

27
C8H17NO
H -0.3250 0.7489 3.4342
N 0.4828 1.9173 -1.8201
H -2.0631 0.6299 3.1694
H 0.4790 -2.6440 0.8817
C -1.1002 0.7130 2.6673
H 0.1859 -2.6610 -1.5983
H 0.3641 2.7311 -1.2249
C 0.7472 -1.7700 0.2842
H 0.6651 1.6489 0.8066
H -1.0894 1.6657 2.1390
H -1.0191 0.8240 -0.8381
H -1.1087 -1.7777 -0.8224
C 0.8465 0.7296 0.2445
H -1.0185 -1.3943 2.2741
H 0.0505 2.1266 -3.6550
H 1.3651 -0.5416 -2.1265
C 0.5262 -0.4967 1.1063
C -0.8744 -0.4611 1.7239
H 1.2370 -0.5052 1.9390
H -0.2740 -0.5004 -2.7741
O -0.4876 2.1407 -2.8615
H -1.6362 -0.4496 0.9424
C 0.0538 0.7472 -1.0562
H 1.8125 -1.8580 0.0514
C 0.3060 -0.5231 -1.8515
H 1.9101 0.7190 -0.0091
C -0.0353 -1.7591 -1.0262

Structure: CC[C@H]1CCC[C@H](NO)C1

27
C8H17NO
H -0.5381 -1.2528 -1.0151
C 1.0491 0.1186 -1.3986
O 0.6074 0.4163 -3.6817
H -0.5040 1.3997 0.4870
C 2.0435 -0.5205 -0.4410
H 1.9917 1.0290 1.0477
H 0.2075 0.0540 2.4353
H -1.9457 0.1200 3.0251
H 2.2697 -0.2622 -2.9545
C 1.7960 -0.0454 0.9863
H -2.7509 0.4316 0.0857
H -2.2492 -1.0619 0.8483
H -3.5582 0.4292 2.4005
H 3.0662 -0.2859 -0.7475
N 1.2920 -0.4246 -2.7331
H 0.1868 -1.3992 1.4477
H 1.2034 1.2064 -1.4036
C -0.6489 0.3116 0.4620
H 0.0475 -0.2074 -4.1477
H -2.3081 1.6616 2.2539
H 2.4954 -0.5324 1.6668
C -2.0939 0.0212 0.8566
C 0.3597 -0.3173 1.4212
H 1.9292 -1.6067 -0.4950
C -2.4974 0.5880 2.2113
H -1.0740 0.2995 -1.6564
C -0.3766 -0.1706 -0.9611

Structure: CC[C@H]1CCC[C@@H](NO)C1

20
C5H12N2O
H 0.7701 -3.0517 1.0561
C 1.7340 0.9799 -0.5609
C -1.8063 1.6217 -0.0080
H -1.1294 -0.6718 -0.9348
C 0.4575 -2.0268 0.9194
N -0.6675 -1.6259 1.6365
H 1.9253 -1.6218 -0.5373
H 1.3406 1.9798 -0.7265
H -0.7330 -0.6192 1.6973
H -1.1415 1.7377 0.8499
H -2.5088 0.8070 0.1927
H -0.7572 -2.0639 2.5378
O -1.0785 1.3740 -1.1937
N 0.6440 0.0900 -0.1955
C 1.0862 -1.2418 0.0367
H -2.3597 2.5430 -0.1636
H 2.4606 1.0134 0.2474
H -0.0490 -0.0060 -2.1972
H 2.2425 0.6491 -1.4776
C -0.4300 0.1333 -1.1785

Structure: COCN(C)/C=C\N